Electron affinities of radicals (calculated, gas phase, 298.15 K, from a machine-learned potential, ±1.9 kJ/mol)

radical	anion	electron affinity (kJ/mol)
[N-]=[N+]=N[CH]C(=O)CF	[N-]=[N+]=N[CH-]C(=O)CF	200.6
[N-]=[N+]=NCC(=O)[CH]F	[N-]=[N+]=NCC(=O)[CH-]F	219.3